Electron affinities of radicals (computed, gas phase, 298.15 K, machine-learned potential, ±2 kJ/mol)

{"radical": "N#C[CH]CN=Cc1ccc(C#N)cc1", "anion": "N#C[CH-]CN=Cc1ccc(C#N)cc1", "electron_affinity_kj_per_mol": 203.9}
{"radical": "O=C([CH]c1nc(S(=O)(=O)c2ccnnc2)n[nH]1)c1ncsn1", "anion": "O=C([CH-]c1nc(S(=O)(=O)c2ccnnc2)n[nH]1)c1ncsn1", "electron_affinity_kj_per_mol": 351.2}
{"radical": "O=C(CC1=NC(S(=O)(=O)c2ccnnc2)=N[N]1)c1ncsn1", "anion": "O=C(Cc1nc(S(=O)(=O)c2ccnnc2)n[n-]1)c1ncsn1", "electron_affinity_kj_per_mol": 454.3}
{"radical": "[C]#CC1OCC(C(O)CC)(S(C)(=O)=O)CCN1C(=O)c1nncs1", "anion": "[C-]#CC1OCC(C(O)CC)(S(C)(=O)=O)CCN1C(=O)c1nncs1", "electron_affinity_kj_per_mol": 384.5}
{"radical": "C#CC1OCC(C([O])CC)(S(C)(=O)=O)CCN1C(=O)c1nncs1", "anion": "C#CC1OCC(C([O-])CC)(S(C)(=O)=O)CCN1C(=O)c1nncs1", "electron_affinity_kj_per_mol": 289.2}
{"radical": "C#CC1OCC(C(O)CC)(S([CH2])(=O)=O)CCN1C(=O)c1nncs1", "anion": "C#CC1OCC(C(O)CC)(S([CH2-])(=O)=O)CCN1C(=O)c1nncs1", "electron_affinity_kj_per_mol": 287.1}
{"radical": "[CH2]C(=O)C=CC=N[SiH3]", "anion": "[CH2-]C(=O)C=CC=N[SiH3]", "electron_affinity_kj_per_mol": 240.0}
{"radical": "CC(C)(C)C[N]S(=O)(=O)c1cccc(C#N)c1", "anion": "CC(C)(C)C[N-]S(=O)(=O)c1cccc(C#N)c1", "electron_affinity_kj_per_mol": 339.7}
{"radical": "CO[CH]C(=O)OCc1ccccc1", "anion": "CO[CH-]C(=O)OCc1ccccc1", "electron_affinity_kj_per_mol": 146.3}
{"radical": "CC(C)(C)COC(=O)[CH]O", "anion": "CC(C)(C)COC(=O)[CH-]O", "electron_affinity_kj_per_mol": 122.9}
{"radical": "CC(C)(C)COC(=O)C[O]", "anion": "CC(C)(C)COC(=O)C[O-]", "electron_affinity_kj_per_mol": 225.6}
{"radical": "COC1=CC(C=O)=N[N]1", "anion": "COc1cc(C=O)n[n-]1", "electron_affinity_kj_per_mol": 311.2}
{"radical": "[CH2]C(=O)C1COC(C(F)(F)F)C1", "anion": "[CH2-]C(=O)C1COC(C(F)(F)F)C1", "electron_affinity_kj_per_mol": 226.5}
{"radical": "CC(=O)[C]1COC(C(F)(F)F)C1", "anion": "CC(=O)[C-]1COC(C(F)(F)F)C1", "electron_affinity_kj_per_mol": 197.0}